# Conformers of C=C[C@@H]1Cc2cc(CN3CCCO3)ccc2[C@@H](CO)N1 (computed, gas phase, atoms numbered as in the SMILES, hydrogens last, ±0.1 kcal/mol)

conformer: shape, energy above the lowest (kcal/mol)
1: C1-C2-C3-C4 130°; C6-C7-C8-N9 116°; C7-C8-N9-C10 -71°; C16-C17-C18-O19 180°; C17-C18-O19-H41 -40°; hydrogen bond O19-H···N20 2.18 Å, 0.00
2: C1-C2-C3-C4 -113°; C6-C7-C8-N9 98°; C7-C8-N9-C10 179°; C16-C17-C18-O19 178°; C17-C18-O19-H41 -38°; hydrogen bond O19-H···N20 2.15 Å, 1.54
3: C1-C2-C3-C4 -125°; C6-C7-C8-N9 -122°; C7-C8-N9-C10 74°; C16-C17-C18-O19 65°; C17-C18-O19-H41 41°; hydrogen bond O19-H···N20 2.21 Å, 3.11
4: C1-C2-C3-C4 110°; C6-C7-C8-N9 67°; C7-C8-N9-C10 72°; C16-C17-C18-O19 180°; C17-C18-O19-H41 -89°, 3.36
5: C1-C2-C3-C4 -2°; C6-C7-C8-N9 97°; C7-C8-N9-C10 -50°; C16-C17-C18-O19 61°; C17-C18-O19-H41 -63°, 4.70